Reaction energies (computed, isolated molecules, 298.15 K, from a machine-learned potential, ±0.04 eV)

reaction: type, reaction enthalpy (eV), Gibbs energy of reaction (eV)
- CC(=O)Nc1ccc2ccc([N+](=O)[O-])nc2c1 + chlorine (ClCl) = CC(=O)Nc1cc2nc([N+](=O)[O-])ccc2cc1Cl + hydrogen chloride (Cl): chlorination of the aromatic ring, -1.240, -1.215
- CC(=O)Nc1ccc2ccc([N+](=O)[O-])nc2c1 + methane (C) = ethane (CC) + O=CNc1ccc2ccc([N+](=O)[O-])nc2c1: exchange of groups with methane, 0.391, 0.387
- CC(=O)Nc1ccc2ccc([N+](=O)[O-])nc2c1 + chlorine (ClCl) = CC(=O)Nc1ccc2cc(Cl)c([N+](=O)[O-])nc2c1 + hydrogen chloride (Cl): chlorination of the aromatic ring, -1.005, -0.991
- CC(=O)Nc1ccc2ccc([N+](=O)[O-])nc2c1 + chlorine (ClCl) = O=C(CCl)Nc1ccc2ccc([N+](=O)[O-])nc2c1 + hydrogen chloride (Cl): chlorination of a saturated carbon, -1.147, -1.091
- O=C(CC1CO1)SCc1ccc(C(F)(F)F)cc1 + methane (C) = CSC(=O)CC1CO1 + Cc1ccc(C(F)(F)F)cc1: exchange of groups with methane, 0.126, -0.066
- O=C(CC1CO1)SCc1ccc(C(F)(F)F)cc1 + water (O) = O=C(CC(O)CO)SCc1ccc(C(F)(F)F)cc1: opening of the epoxide with water, -1.063, -0.583
- O=C(CC1CO1)SCc1ccc(C(F)(F)F)cc1 + methane (C) = CC(=O)SCc1ccc(C(F)(F)F)cc1 + methyloxirane (CC1CO1): exchange of groups with methane, 0.049, -0.085
- O=C(CC1CO1)SCc1ccc(C(F)(F)F)cc1 + chlorine (ClCl) = O=C(CC1OC1Cl)SCc1ccc(C(F)(F)F)cc1 + hydrogen chloride (Cl): chlorination of a saturated carbon, -1.321, -1.265